Geometry of C=CC/C=C/C=C/Oc1ccccc1, C13H14O (calculated, isolated molecules, Å, at the energy minimum)

28
C=CC/C=C/C=C/Oc1ccccc1 C13H14O
C 3.316 4.782 -2.642
C 3.012 3.920 -1.674
C 1.618 3.663 -1.179
C 1.191 2.246 -1.420
C 0.823 1.394 -0.454
C 0.403 0.028 -0.695
C 0.025 -0.786 0.294
O -0.280 -2.096 0.053
C -1.233 -2.674 0.853
C -2.239 -1.944 1.475
C -3.186 -2.616 2.244
C -3.135 -3.996 2.385
C -2.125 -4.713 1.748
C -1.172 -4.058 0.983
H 4.334 4.925 -2.973
H 2.547 5.371 -3.126
H 3.800 3.337 -1.209
H 1.557 3.875 -0.109
H 0.935 4.349 -1.687
H 1.198 1.906 -2.451
H 0.824 1.735 0.578
H 0.399 -0.346 -1.711
H -0.006 -0.482 1.335
H -2.299 -0.874 1.344
H -3.972 -2.051 2.724
H -3.876 -4.510 2.980
H -2.078 -5.788 1.850
H -0.380 -4.596 0.483

Rotational constants (GHz): 3.516, 0.176, 0.169